Spider of single atoms of O and Si, Si23O16, computed

Start (Å):
Si (1.89, -0.02, -0.03); O (1.09, 1.49, 0.06); Si (-0.36, 1.85, 0.02); O (-1.52, 0.70, -0.07); O (-1.48, -0.75, -0.07); Si (-0.49, -1.74, 0.04); O (1.11, -1.39, -0.04); O (3.30, 1.30, 0.94); Si (4.62, 2.02, 1.51); O (5.64, 2.40, 0.12); Si (6.81, 2.83, -1.22); Si (1.25, 3.24, 0.86); Si (1.87, 4.65, 1.43); O (2.24, 5.71, 0.15); O (2.68, 6.81, -1.18); Si (-1.33, 3.37, 0.78); Si (-1.94, 4.51, 1.47); Si (-2.48, 5.65, 0.05); Si (-2.87, 6.65, -1.29); Si (-3.33, 1.32, 0.85); Si (-4.63, 1.92, 1.47); O (-5.73, 2.35, 0.15); Si (-6.76, 2.60, -1.29); Si (-3.34, -1.35, 0.87); Si (-4.54, -1.94, 1.49); Si (-5.69, -2.52, 0.12); O (-6.71, -2.91, -1.17); Si (-1.34, -3.36, 0.79); O (-1.90, -4.67, 1.41); Si (-2.31, -5.74, 0.13); Si (-2.71, -6.84, -1.17); Si (1.35, -3.25, 0.76); O (1.92, -4.56, 1.42); O (2.39, -5.68, 0.13); O (2.82, -6.74, -1.15); Si (3.23, -1.30, 0.84); O (4.67, -1.86, 1.49); Si (5.64, -2.36, 0.07); O (6.79, -2.65, -1.33)

Relaxed: Si23O13, O2 and O
Energy released: 9034 kJ/mol, ±2%

Heated to 2200 K, 1.5 ps at each temperature: Si21O12, 2 SiO and O2 (oxygen)